Calculated effects of one substituent (gas phase, 298.15 K, machine-learned potential, ±3 kJ/mol)

Bond dissociation enthalpy

substituent: molecule, product, bond dissociation enthalpy (kJ/mol)
benzyl: NC(Cc1ccccc1)NC(=O)c1ccccc1, NC(Cc1ccccc1)NC(=O)c1c[c]ccc1 + [H], 471
hydroxy: NC(O)NC(=O)c1ccccc1, NC(O)NC(=O)c1c[c]ccc1 + [H], 472
fluoro: NC(F)NC(=O)c1ccccc1, NC(F)NC(=O)c1c[c]ccc1 + [H], 473
carboxy: NC(NC(=O)c1ccccc1)C(=O)O, NC(NC(=O)c1c[c]ccc1)C(=O)O + [H], 473
cyano: N#CC(N)NC(=O)c1ccccc1, N#CC(N)NC(=O)c1c[c]ccc1 + [H], 474

Hydrogenation of the C=O bond with [H][H]

substituent: molecule, product, reaction enthalpy (kJ/mol)
methylsulfonyl: CS(=O)(=O)CC(=O)COC(F)(F)F, CS(=O)(=O)CC(O)COC(F)(F)F, -86
acetoxy: CC(=O)OCC(=O)COC(F)(F)F, CC(=O)OCC(O)COC(F)(F)F, -83
H: CC(=O)COC(F)(F)F, CC(O)COC(F)(F)F, -75
hydroxy: O=C(CO)COC(F)(F)F, OCC(O)COC(F)(F)F, -75
isopropenyl: C=C(C)CC(=O)COC(F)(F)F, C=C(C)CC(O)COC(F)(F)F, -75

amino: NC(CC=O)CC1CC1, NC(CCO)CC1CC1, -77
benzyl: O=CCC(Cc1ccccc1)CC1CC1, OCCC(Cc1ccccc1)CC1CC1, -67
silyl: O=CCC([SiH3])CC1CC1, OCCC([SiH3])CC1CC1, -67
difluoromethyl: O=CCC(CC1CC1)C(F)F, OCCC(CC1CC1)C(F)F, -67
H: O=CCCCC1CC1, OCCCCC1CC1, -66